**Calculated bond lengths and angles of CCc1cc(-c2ccc(Cl)cc2)on1 (isolated molecules, atoms numbered as in the SMILES, hydrogens last)**

bond: length (Å)
C1-C2: 1.526
C2-C3: 1.492
C3:C4: 1.422
C4:C5: 1.360
C5-C6: 1.458
C6:C7: 1.397
C7:C8: 1.386
C8:C9: 1.390
C9-Cl10: 1.729
C9:C11: 1.388
C11:C12: 1.388
C5:O13: 1.346
O13:N14: 1.396
N14:C3: 1.309
C12:C6: 1.396

angle: value (degrees)
C1-C2-C3: 112.0
C2-C3-C4: 128.5
C2-C3-N14: 120.1
C4-C3-N14: 111.4
C3-C4-C5: 104.1
C4-C5-C6: 133.4
C4-C5-O13: 109.6
C6-C5-O13: 117.0
C5-C6-C7: 120.2
C5-C6-C12: 120.6
C7-C6-C12: 119.2
C6-C7-C8: 120.7
C7-C8-C9: 119.2
C8-C9-Cl10: 119.4